**Calculated electron affinities of radicals (isolated molecules, 298.15 K, ±2 kJ/mol)**

radical	anion	electron affinity (kJ/mol)
[NH]C(=O)c1cc(S)no1	[NH-]C(=O)c1cc(S)no1	341.5